Isomers of C11H14 (computed, isolated molecules, 298.15 K, ±0.5 kcal/mol)

{"isomer": "C=CC[C@H]1C[C@@H]1/C=C\\C#CC", "enthalpy_above_the_lowest_of_these_kcal_per_mol": 0.0}
{"isomer": "C#CC[C@H]1C[C@@H]1/C=C/C(=C)C", "enthalpy_above_the_lowest_of_these_kcal_per_mol": 1.2}
{"isomer": "C#C[C@H](C=C)CC(C=C)C=C", "enthalpy_above_the_lowest_of_these_kcal_per_mol": 4.4}
{"isomer": "C#C[C@H]1C[C@H]1/C=C/C1CCC1", "enthalpy_above_the_lowest_of_these_kcal_per_mol": 10.9}
{"isomer": "C#CC[C@H]1C[C@H]1/C=C/C1CC1", "enthalpy_above_the_lowest_of_these_kcal_per_mol": 13.6}